## Proton affinities (computed, gas phase, 298.15 K, machine-learned potential, ±2 kJ/mol)

### COC(=O)c1coc(C2CC2)n1

{"ion_formed": "COC(=O)c1coc(C2CC2)[nH+]1", "atom": "N", "proton_affinity_kj_per_mol": 920.9}
{"ion_formed": "COC(=[OH+])c1coc(C2CC2)n1", "atom": "O", "proton_affinity_kj_per_mol": 878.0}
{"ion_formed": "C[OH+]C(=O)c1coc(C2CC2)n1", "atom": "O", "proton_affinity_kj_per_mol": 798.5}

### NS(=O)(=O)C1CCC(CCC2CCCC2)C(S(N)(=O)=O)C1

{"ion_formed": "NS(=O)(=O)C1CC(S(N)(=O)=[OH+])CCC1CCC1CCCC1", "atom": "O", "proton_affinity_kj_per_mol": 829.4}

### NN=Cc1ccc([N+](=O)[O-])cc1

{"ion_formed": "N[NH+]=Cc1ccc([N+](=O)[O-])cc1", "atom": "N", "proton_affinity_kj_per_mol": 862.4}
{"ion_formed": "[NH3+]N=Cc1ccc([N+](=O)[O-])cc1", "atom": "N", "proton_affinity_kj_per_mol": 841.4}

### [C-]#[N+]CB(O)O

{"ion_formed": "[C-]#[N+]CB(O)[OH2+]", "atom": "O", "proton_affinity_kj_per_mol": 714.7}

### C=Cc1cccc(COC)c1

{"ion_formed": "C=Cc1cccc(C[OH+]C)c1", "atom": "O", "proton_affinity_kj_per_mol": 830.7}

### COC(N)C(=O)NCCO

{"ion_formed": "COC(N)C(=[OH+])NCCO", "atom": "O", "proton_affinity_kj_per_mol": 932.1}
{"ion_formed": "COC([NH3+])C(=O)NCCO", "atom": "N", "proton_affinity_kj_per_mol": 915.5}

### CC(C)c1cccc2cc(N(C)C)[nH]c12

{"ion_formed": "CC(C)c1cccc2cc([NH+](C)C)[nH]c12", "atom": "N", "proton_affinity_kj_per_mol": 919.2}

### NCNC(=O)c1cccc(Cl)c1

{"ion_formed": "[NH3+]CNC(=O)c1cccc(Cl)c1", "atom": "N", "proton_affinity_kj_per_mol": 921.9}
{"ion_formed": "NCNC(=[OH+])c1cccc(Cl)c1", "atom": "O", "proton_affinity_kj_per_mol": 920.8}

### CC(=O)Nc1ccc(-c2ccccc2)o1

{"ion_formed": "CC(=[OH+])Nc1ccc(-c2ccccc2)o1", "atom": "O", "proton_affinity_kj_per_mol": 893.9}

### N#CC1COO1

{"ion_formed": "[NH+]#CC1COO1", "atom": "N", "proton_affinity_kj_per_mol": 744.8}
{"ion_formed": "N#CC1C[OH+]O1", "atom": "O", "proton_affinity_kj_per_mol": 678.3}
{"ion_formed": "N#CC1CO[OH+]1", "atom": "O", "proton_affinity_kj_per_mol": 674.1}

### Nc1ccc(C=CCl)cc1

{"ion_formed": "[NH3+]c1ccc(C=CCl)cc1", "atom": "N", "proton_affinity_kj_per_mol": 873.9}

### C=Cc1cscc1C(=O)O

{"ion_formed": "C=Cc1cscc1C(O)=[OH+]", "atom": "O", "proton_affinity_kj_per_mol": 850.8}